**Computed acidities (gas phase, 298.15 K, ±0.5 kcal/mol)**

N#Cc1coc(C(=O)O)n1:

ion formed	atom	deprotonation enthalpy (kcal/mol)
N#Cc1coc(C(=O)[O-])n1	O	324.1

N#Cc1coc(C(N)=O)n1:

ion formed	atom	deprotonation enthalpy (kcal/mol)
N#Cc1coc(C([NH-])=O)n1	N	345.0